**Enthalpies of isomers (computed, isolated molecules, 298.15 K, ±0.03 eV)**

C11H15N3O3

isomer: ΔH relative to the lowest isomer listed (eV)
COC(=O)CNC(=O)[C@@H](N)c1ccc(N)cc1: 0.000
O=C(O[C@@H]1CO[C@@H]2CCC[C@@H]2C1)n1cnnc1: 1.250
N[C@@H]1CC[C@@](/C=N\O)(C(=O)n2cccc2)CO1: 2.641
CCOCN(c1ccnnc1)[C@@H](C=O)C(C)=O: 3.071
O=[N+]([O-])c1cnccc1O[C@@H]1CCCNCC1: 4.334
C#CCC(=O)[C@@]12CCCO[C@@H]1N[C@H](/C=N/O)N2: 4.657

C6H7N7

CN(c1cnccn1)c1nnn[nH]1: 0.000
CN(C)c1nnc2cnnnc2n1: 1.572

C11H12O3S

CSCC(=O)c1cccc(OC(C)=O)c1: 0.000
COc1ccc(C(=O)CCC(=O)S)cc1: 0.355
CCc1cc2ccc(S(C)(=O)=O)cc2o1: 0.487
CC(=O)CC(=O)SCOc1ccccc1: 0.613
C[S@@](=O)/C=C/C(=O)OCc1ccccc1: 1.328